Enthalpies of isomers, computed (isolated molecules, 298.15 K)

C4H11NOSi (±0.17 kcal/mol):

isomer: enthalpy above the lowest of these (kcal/mol)
- C/N=C(\[SiH3])COC: 0.0
- C/N=C(/[SiH3])COC: 3.0

C10H14O2 (±0.2 kcal/mol):

- C[C@@H](O)[C@H](O)Cc1ccccc1: 0.0
- C[C@@H](O)[C@@H](O)Cc1ccccc1: 0.2

C10H11BrClF (±0.6 kcal/mol):

- Fc1ccc(CC[C@@H](Br)CCl)cc1: 0.0
- FC[C@@H](Br)CCc1ccc(Cl)cc1: 1.7

C16H24N2O (±0.3 kcal/mol):

- C[C@@H]1C[C@@H](C(=O)Nc2ccccc2)CCCC[C@H]1N: 0.0
- C[C@@H]1C[C@H](C(=O)Nc2ccccc2)CCCC[C@@H]1N: 0.0
- C[C@@H]1C[C@@H](C(=O)Nc2ccccc2)CCCC[C@@H]1N: 0.9
- C[C@@H]1C[C@H](C(=O)Nc2ccccc2)CCCC[C@H]1N: 2.0